Conformers (computed, gas phase, atoms numbered as in the SMILES, hydrogens last, ±0.4 kJ/mol)

**O=C(C[SiH3])OO[N+](=O)[O-]**

conformer: shape | relative energy (kJ/mol)
1: O1-C2-C3-Si4 89°; O1-C2-O5-O6 1°; C2-O5-O6-N7 -80°; O5-O6-N7-O8 -179° | 0.00
2: O1-C2-C3-Si4 80°; O1-C2-O5-O6 -6°; C2-O5-O6-N7 83°; O5-O6-N7-O8 -1° | 1.88
3: O1-C2-C3-Si4 6°; O1-C2-O5-O6 3°; C2-O5-O6-N7 -82°; O5-O6-N7-O8 -179° | 5.56
4: O1-C2-C3-Si4 89°; O1-C2-O5-O6 -175°; C2-O5-O6-N7 99°; O5-O6-N7-O8 173° | 17.15
5: O1-C2-C3-Si4 -94°; O1-C2-O5-O6 180°; C2-O5-O6-N7 94°; O5-O6-N7-O8 173° | 17.49

14
O=C(C[SiH3])OO[N+](=O)[O-] conformer 1, 0.00 kJ/mol
O 0.183 -0.201 -1.866
C -0.436 -0.346 -0.861
C -0.402 -1.476 0.103
Si 0.910 -1.211 1.443
O -1.313 0.623 -0.358
O -1.357 1.734 -1.213
N -0.163 2.585 -0.949
O -0.194 3.543 -1.651
O 0.598 2.202 -0.120
H -1.371 -1.597 0.586
H -0.156 -2.378 -0.454
H 0.957 -2.440 2.254
H 2.214 -0.972 0.804
H 0.531 -0.065 2.283

14
O=C(C[SiH3])OO[N+](=O)[O-] conformer 2, 1.88 kJ/mol
O -0.000 0.062 1.589
C -0.160 -0.049 0.416
C -0.652 0.963 -0.557
Si 0.725 2.156 -1.063
O 0.137 -1.220 -0.287
O 0.757 -2.154 0.558
N -0.298 -2.880 1.319
O -1.424 -2.562 1.117
O 0.210 -3.692 2.023
H -1.045 0.477 -1.449
H -1.446 1.530 -0.075
H 0.171 3.078 -2.068
H 1.184 2.903 0.119
H 1.840 1.387 -1.641

14
O=C(C[SiH3])OO[N+](=O)[O-] conformer 3, 5.56 kJ/mol
O -0.043 0.919 -0.971
C 0.133 0.468 0.116
C -0.806 -0.349 0.944
Si -2.367 -0.783 -0.021
O 1.321 0.634 0.824
O 2.211 1.455 0.110
N 2.909 0.624 -0.911
O 3.681 1.299 -1.511
O 2.609 -0.524 -0.966
H -0.287 -1.247 1.282
H -1.055 0.216 1.844
H -3.091 0.446 -0.377
H -3.206 -1.614 0.862
H -2.007 -1.545 -1.227

14
O=C(C[SiH3])OO[N+](=O)[O-] conformer 4, 17.15 kJ/mol
O 2.048 1.430 -0.787
C 0.982 0.901 -0.833
C 0.711 -0.559 -0.912
Si 0.564 -1.433 0.761
O -0.106 1.789 -0.839
O -1.353 1.134 -0.782
N -1.830 1.176 0.637
O -2.941 0.756 0.696
O -1.062 1.583 1.445
H 1.583 -0.989 -1.403
H -0.178 -0.775 -1.501
H 0.712 -2.874 0.501
H -0.758 -1.182 1.359
H 1.627 -0.956 1.657

**O=C(Cc1ccco1)OO[N+](=O)[O-]**

1: O1-C2-C3-C4 29°; C2-C3-C4-C5 -110°; O1-C2-O9-O10 -1°; C2-O9-O10-N11 81°; O9-O10-N11-O12 -1° | 0.00
2: O1-C2-C3-C4 147°; C2-C3-C4-C5 116°; O1-C2-O9-O10 -3°; C2-O9-O10-N11 81°; O9-O10-N11-O12 180° | 1.06
3: O1-C2-C3-C4 -96°; C2-C3-C4-C5 89°; O1-C2-O9-O10 0°; C2-O9-O10-N11 80°; O9-O10-N11-O12 0° | 1.15
4: O1-C2-C3-C4 134°; C2-C3-C4-C5 115°; O1-C2-O9-O10 4°; C2-O9-O10-N11 -82°; O9-O10-N11-O12 -179° | 1.67
5: O1-C2-C3-C4 102°; C2-C3-C4-C5 -89°; O1-C2-O9-O10 -6°; C2-O9-O10-N11 82°; O9-O10-N11-O12 0° | 2.03

18
O=C(Cc1ccco1)OO[N+](=O)[O-] conformer 1, 0.00 kJ/mol
O 1.028 -0.803 1.029
C 0.195 -1.147 0.259
C -0.854 -0.313 -0.438
C -0.412 1.087 -0.632
C -0.793 2.269 -0.092
C 0.041 3.268 -0.693
C 0.860 2.609 -1.545
O 0.598 1.274 -1.525
O -0.004 -2.471 -0.127
O 0.934 -3.310 0.497
N 0.467 -3.597 1.884
O -0.554 -3.093 2.222
O 1.243 -4.317 2.422
H -1.740 -0.330 0.197
H -1.118 -0.786 -1.383
H -1.564 2.412 0.644
H 0.030 4.328 -0.512
H 1.644 2.922 -2.208

18
O=C(Cc1ccco1)OO[N+](=O)[O-] conformer 2, 1.06 kJ/mol
O -2.535 -0.321 1.023
C -1.394 -0.219 0.709
C -0.522 -1.282 0.085
C 0.504 -0.780 -0.861
C 1.859 -0.787 -0.854
C 2.268 -0.138 -2.065
C 1.128 0.210 -2.705
O 0.038 -0.176 -1.988
O -0.632 0.921 0.931
O -1.425 1.928 1.506
N -1.547 1.663 2.967
O -2.216 2.507 3.469
O -0.985 0.705 3.389
H -0.023 -1.801 0.904
H -1.202 -1.986 -0.392
H 2.487 -1.193 -0.081
H 3.271 0.042 -2.405
H 0.924 0.710 -3.633

18
O=C(Cc1ccco1)OO[N+](=O)[O-] conformer 3, 1.15 kJ/mol
O 1.051 -1.129 2.032
C 0.189 -0.375 1.716
C -1.130 -0.696 1.056
C -1.031 -0.502 -0.417
C -0.667 -1.320 -1.435
C -0.711 -0.521 -2.623
C -1.096 0.716 -2.227
O -1.296 0.748 -0.882
O 0.273 1.003 1.860
O 1.504 1.364 2.434
N 2.548 1.348 1.364
O 2.192 1.046 0.273
O 3.596 1.659 1.831
H -1.913 -0.057 1.461
H -1.351 -1.735 1.283
H -0.394 -2.357 -1.349
H -0.489 -0.828 -3.629
H -1.273 1.637 -2.748

18
O=C(Cc1ccco1)OO[N+](=O)[O-] conformer 4, 1.67 kJ/mol
O 0.858 1.902 -1.888
C 0.732 1.390 -0.824
C -0.386 1.592 0.172
C -0.919 0.331 0.745
C -0.920 -0.199 1.992
C -1.588 -1.462 1.888
C -1.935 -1.595 0.586
O -1.537 -0.509 -0.129
O 1.647 0.494 -0.284
O 2.764 0.370 -1.126
N 2.435 -0.600 -2.215
O 3.379 -0.725 -2.926
O 1.347 -1.072 -2.202
H -1.158 2.154 -0.350
H -0.000 2.209 0.983
H -0.494 0.249 2.872
H -1.780 -2.169 2.675
H -2.445 -2.360 0.032

**O=C(Cc1cccs1)OO[N+](=O)[O-]**

1: O1-C2-C3-C4 91°; C2-C3-C4-C5 98°; O1-C2-O9-O10 1°; C2-O9-O10-N11 -81°; O9-O10-N11-O12 -179° | 0.00
2: O1-C2-C3-C4 -89°; C2-C3-C4-C5 90°; O1-C2-O9-O10 6°; C2-O9-O10-N11 -82°; O9-O10-N11-O12 0° | 0.68
3: O1-C2-C3-C4 -88°; C2-C3-C4-C5 79°; O1-C2-O9-O10 6°; C2-O9-O10-N11 -82°; O9-O10-N11-O12 0° | 0.84
4: O1-C2-C3-C4 13°; C2-C3-C4-C5 -99°; O1-C2-O9-O10 5°; C2-O9-O10-N11 -82°; O9-O10-N11-O12 0° | 1.31
5: O1-C2-C3-C4 29°; C2-C3-C4-C5 -87°; O1-C2-O9-O10 -2°; C2-O9-O10-N11 80°; O9-O10-N11-O12 180° | 1.39

18
O=C(Cc1cccs1)OO[N+](=O)[O-] conformer 1, 0.00 kJ/mol
O -2.198 -1.187 0.761
C -1.017 -1.241 0.876
C -0.002 -1.729 -0.127
C 0.475 -0.587 -0.974
C 1.617 0.146 -0.810
C 1.738 1.196 -1.760
C 0.680 1.238 -2.621
S -0.463 0.011 -2.284
O -0.326 -0.793 1.996
O -1.217 -0.298 2.963
N -1.598 1.098 2.588
O -2.333 1.540 3.411
O -1.134 1.528 1.584
H 0.846 -2.167 0.396
H -0.489 -2.497 -0.724
H 2.339 -0.059 -0.033
H 2.569 1.882 -1.803
H 0.515 1.918 -3.439

18
O=C(Cc1cccs1)OO[N+](=O)[O-] conformer 2, 0.68 kJ/mol
O -1.010 0.874 -1.697
C 0.008 0.465 -1.242
C 0.323 -0.930 -0.763
C -0.025 -1.074 0.689
C -1.223 -1.469 1.218
C -1.228 -1.451 2.639
C -0.035 -1.037 3.158
S 1.096 -0.670 1.927
O 1.139 1.250 -1.047
O 0.856 2.598 -1.326
N 0.952 2.811 -2.799
O 1.231 1.867 -3.462
O 0.724 3.950 -3.048
H 1.375 -1.147 -0.941
H -0.285 -1.610 -1.355
H -2.066 -1.759 0.609
H -2.074 -1.733 3.245
H 0.242 -0.935 4.193

18
O=C(Cc1cccs1)OO[N+](=O)[O-] conformer 3, 0.84 kJ/mol
O 1.823 -1.076 0.239
C 1.008 -0.663 -0.521
C 0.622 0.771 -0.783
C -0.452 1.198 0.175
C -0.297 1.579 1.480
C -1.532 1.883 2.112
C -2.599 1.724 1.274
S -2.108 1.202 -0.279
O 0.217 -1.476 -1.324
O 0.417 -2.830 -1.000
N 1.644 -3.312 -1.698
O 2.221 -2.527 -2.377
O 1.823 -4.456 -1.435
H 1.517 1.370 -0.632
H 0.293 0.879 -1.815
H 0.667 1.634 1.964
H -1.624 2.209 3.136
H -3.641 1.890 1.483

18
O=C(Cc1cccs1)OO[N+](=O)[O-] conformer 4, 1.31 kJ/mol
O -0.004 1.697 0.227
C 0.861 1.019 -0.218
C 1.053 -0.476 -0.119
C -0.160 -1.182 0.385
C -0.407 -1.611 1.659
C -1.681 -2.225 1.797
C -2.376 -2.246 0.622
S -1.489 -1.523 -0.649
O 1.931 1.520 -0.958
O 1.891 2.923 -0.991
N 0.940 3.346 -2.062
O 0.398 2.484 -2.671
O 0.906 4.533 -2.111
H 1.889 -0.646 0.561
H 1.368 -0.843 -1.096
H 0.300 -1.490 2.466
H -2.062 -2.632 2.720
H -3.357 -2.647 0.435

**CC(=O)NCC(=O)OP(=O)(O)O**

1: C1-C2-N4-C5 -177°; C2-N4-C5-C6 52°; N4-C5-C6-O7 48°; C5-C6-O8-P9 153°; C6-O8-P9-O10 179°; hydrogen bond O11-H···O3 1.82 Å; hydrogen bond O12-H···O7 2.09 Å | 0.00
2: C1-C2-N4-C5 -179°; C2-N4-C5-C6 117°; N4-C5-C6-O7 130°; C5-C6-O8-P9 -16°; C6-O8-P9-O10 90°; hydrogen bond O12-H···O3 1.66 Å | 4.69
3: C1-C2-N4-C5 170°; C2-N4-C5-C6 -72°; N4-C5-C6-O7 -9°; C5-C6-O8-P9 167°; C6-O8-P9-O10 -77°; hydrogen bond O11-H···O7 2.03 Å | 6.99
4: C1-C2-N4-C5 180°; C2-N4-C5-C6 172°; N4-C5-C6-O7 0°; C5-C6-O8-P9 -169°; C6-O8-P9-O10 76°; hydrogen bond O11-H···O7 2.09 Å | 7.95
5: C1-C2-N4-C5 179°; C2-N4-C5-C6 -178°; N4-C5-C6-O7 -1°; C5-C6-O8-P9 173°; C6-O8-P9-O10 168°; hydrogen bond O11-H···O7 1.93 Å | 9.20

**acetyl phosphate, CC(=O)OP(=O)(O)O**

1: C1-C2-O4-P5 -167°; C2-O4-P5-O6 79°; O4-P5-O7-H12 -115°; O4-P5-O8-H13 54°; hydrogen bond O8-H···O3 1.99 Å | 0.00
2: C1-C2-O4-P5 172°; C2-O4-P5-O6 167°; O4-P5-O7-H12 -41°; O4-P5-O8-H13 -107°; hydrogen bond O7-H···O3 1.88 Å | 0.05
3: C1-C2-O4-P5 -165°; C2-O4-P5-O6 75°; O4-P5-O7-H12 71°; O4-P5-O8-H13 58°; hydrogen bond O8-H···O3 2.04 Å | 6.18
4: C1-C2-O4-P5 180°; C2-O4-P5-O6 -180°; O4-P5-O7-H12 56°; O4-P5-O8-H13 -56°; hydrogen bond O7-H···O3 2.19 Å; hydrogen bond O8-H···O3 2.20 Å | 6.40

13
CC(=O)OP(=O)(O)O conformer 1, 0.00 kJ/mol
C -1.714 -0.958 1.195
C -0.564 -0.821 0.256
O -0.117 -1.692 -0.445
O -0.048 0.438 0.280
P 1.001 0.919 -0.871
O 0.335 1.277 -2.107
O 1.738 2.082 -0.122
O 2.101 -0.189 -0.885
H -2.513 -0.294 0.870
H -2.057 -1.985 1.203
H -1.409 -0.645 2.191
H 1.564 2.924 -0.553
H 1.682 -1.055 -1.011

13
CC(=O)OP(=O)(O)O conformer 2, 0.05 kJ/mol
C 1.192 -0.097 -1.909
C 0.437 0.411 -0.728
O 0.486 1.534 -0.293
O -0.347 -0.558 -0.188
P -1.149 -0.383 1.220
O -2.119 -1.437 1.396
O -1.687 1.076 1.191
O 0.028 -0.351 2.275
H 1.825 -0.925 -1.597
H 1.791 0.701 -2.331
H 0.489 -0.480 -2.645
H -1.012 1.680 0.834
H 0.066 -1.171 2.774

13
CC(=O)OP(=O)(O)O conformer 3, 6.18 kJ/mol
C 0.937 -1.240 1.659
C 0.681 -0.634 0.321
O 1.350 -0.792 -0.668
O -0.427 0.157 0.334
P -1.102 0.627 -1.078
O -1.839 -0.437 -1.716
O -1.973 1.843 -0.620
O 0.078 1.319 -1.852
H 0.970 -0.458 2.414
H 0.110 -1.903 1.906
H 1.869 -1.792 1.637
H -1.463 2.620 -0.379
H 0.808 0.688 -1.957

13
CC(=O)OP(=O)(O)O conformer 4, 6.40 kJ/mol
C 1.244 1.712 -0.608
C 0.271 0.746 -0.025
O -0.568 1.007 0.810
O 0.417 -0.495 -0.530
P -0.553 -1.715 -0.015
O -0.224 -2.948 -0.678
O -0.342 -1.725 1.541
O -2.002 -1.179 -0.297
H 2.255 1.369 -0.397
H 1.124 1.733 -1.689
H 1.081 2.697 -0.186
H -0.532 -0.871 1.946
H -2.171 -0.330 0.128

**CCC(=O)OP(=O)(O)O**

1: C1-C2-C3-O4 1°; C2-C3-O5-P6 -167°; C3-O5-P6-O7 78°; O5-P6-O8-H15 -116°; O5-P6-O9-H16 54°; hydrogen bond O9-H···O4 1.99 Å | 0.00
2: C1-C2-C3-O4 0°; C2-C3-O5-P6 -172°; C3-O5-P6-O7 -167°; O5-P6-O8-H15 41°; O5-P6-O9-H16 107°; hydrogen bond O8-H···O4 1.88 Å | 0.01
3: C1-C2-C3-O4 113°; C2-C3-O5-P6 166°; C3-O5-P6-O7 -80°; O5-P6-O8-H15 114°; O5-P6-O9-H16 -53°; hydrogen bond O9-H···O4 1.97 Å | 3.08
4: C1-C2-C3-O4 111°; C2-C3-O5-P6 -175°; C3-O5-P6-O7 -167°; O5-P6-O8-H15 42°; O5-P6-O9-H16 108°; hydrogen bond O8-H···O4 1.89 Å | 3.28
5: C1-C2-C3-O4 1°; C2-C3-O5-P6 -165°; C3-O5-P6-O7 75°; O5-P6-O8-H15 71°; O5-P6-O9-H16 58°; hydrogen bond O9-H···O4 2.03 Å | 6.15

16
CCC(=O)OP(=O)(O)O conformer 1, 0.00 kJ/mol
C 2.541 0.043 -1.101
C 1.050 -0.196 -1.243
C 0.307 0.020 0.038
O 0.791 0.357 1.088
O -1.023 -0.227 -0.110
P -2.077 0.232 1.043
O -2.382 1.648 0.982
O -3.269 -0.743 0.752
O -1.496 -0.370 2.363
H 3.038 -0.116 -2.055
H 2.976 -0.632 -0.367
H 2.739 1.061 -0.774
H 0.599 0.465 -1.984
H 0.827 -1.212 -1.574
H -4.045 -0.250 0.473
H -0.576 -0.080 2.467

16
CCC(=O)OP(=O)(O)O conformer 2, 0.01 kJ/mol
C -0.916 -2.425 -0.759
C -0.301 -1.560 0.324
C 0.067 -0.194 -0.166
O -0.097 0.218 -1.287
O 0.637 0.549 0.819
P 0.976 2.134 0.664
O 1.830 2.590 1.735
O 1.522 2.281 -0.786
O -0.464 2.785 0.613
H -1.164 -3.405 -0.359
H -0.227 -2.556 -1.590
H -1.824 -1.971 -1.150
H 0.606 -2.003 0.738
H -0.976 -1.422 1.170
H 0.996 1.739 -1.401
H -0.664 3.240 1.435

16
CCC(=O)OP(=O)(O)O conformer 3, 3.08 kJ/mol
C -0.284 2.354 -0.012
C 0.948 1.528 0.359
C 0.839 0.135 -0.172
O 1.526 -0.348 -1.037
O -0.158 -0.560 0.441
P -0.692 -1.968 -0.179
O -1.611 -1.771 -1.283
O -1.292 -2.643 1.103
O 0.603 -2.812 -0.399
H -1.185 1.907 0.399
H -0.187 3.362 0.384
H -0.395 2.420 -1.093
H 1.855 1.962 -0.050
H 1.041 1.467 1.443
H -2.245 -2.738 1.016
H 1.236 -2.292 -0.920

16
CCC(=O)OP(=O)(O)O conformer 4, 3.28 kJ/mol
C -0.133 -2.214 -1.039
C -0.611 -1.622 0.287
C -0.638 -0.127 0.226
O -1.629 0.560 0.222
O 0.618 0.388 0.133
P 0.940 1.983 0.174
O 2.298 2.247 -0.243
O -0.195 2.638 -0.664
O 0.599 2.360 1.671
H -0.809 -1.945 -1.848
H -0.102 -3.298 -0.969
H 0.863 -1.855 -1.285
H -1.616 -1.956 0.530
H 0.066 -1.914 1.090
H -1.051 2.222 -0.456
H 1.401 2.532 2.173